Geometry (computed, isolated molecules, Å, at the energy minimum)

C[C@H]([C@H]1CN1)[C@@H](C[C@H]1[C@@H]2NCC[C@@H]2S[C@@H]1OC#N)OC(F)(F)F, C14H20F3N3O2S:

Rotational constants (GHz): 0.285, 0.205, 0.148

43
C[C@H]([C@H]1CN1)[C@@H](C[C@H]1[C@@H]2NCC[C@@H]2S[C@@H]1OC#N)OC(F)(F)F
H 0.909 0.819 -1.033
C 0.183 -1.332 0.475
C -1.046 0.286 2.745
N -4.395 -1.444 -0.485
H 0.870 2.287 -3.153
H -0.858 -0.426 3.543
H 1.411 0.987 3.770
O -2.542 -1.271 -2.082
H -1.511 0.703 -2.633
H 0.892 -2.036 0.037
H 0.482 2.423 3.334
S -0.122 -2.151 -2.792
H -1.439 -0.080 -0.150
H -0.512 -1.921 1.079
H 1.874 -0.921 -2.328
H -2.758 1.119 3.857
H 1.923 1.987 2.411
C -2.187 1.204 2.944
C 3.287 -0.495 1.046
F 3.630 -0.370 2.334
H -0.159 1.381 1.167
F 4.235 0.063 0.311
O 2.129 0.098 0.757
H 1.891 0.450 -4.249
C 0.144 1.535 -3.468
H -2.845 -0.642 2.325
C -1.259 -1.745 -1.485
C 0.180 0.758 2.000
C 1.056 1.589 2.932
C -3.519 -1.352 -1.242
C 0.159 0.239 -1.569
F 3.279 -1.811 0.787
N -0.677 1.182 -2.310
C 0.877 0.248 -3.905
H -2.146 2.193 2.509
C 0.874 -0.624 -2.635
H 0.343 -0.250 -4.712
C 0.951 -0.431 1.434
H -0.469 1.969 -4.254
H 1.299 -1.043 2.270
N -2.278 0.114 1.962
H -1.520 -2.639 -0.922
C -0.637 -0.649 -0.624

C[C@H]([C@H]1CN1)[C@@H](C[C@@H]1[C@H]2NCC[C@H]2S[C@H]1OC#N)OC(F)(F)F, C14H20F3N3O2S:

Rotational constants (GHz): 0.303, 0.179, 0.142

43
C[C@H]([C@H]1CN1)[C@@H](C[C@@H]1[C@H]2NCC[C@H]2S[C@H]1OC#N)OC(F)(F)F
N -2.649 -1.900 -0.732
C 0.439 -0.972 -1.323
H -2.591 -3.837 -1.673
C 2.575 -0.430 -2.211
C -0.368 -2.159 -1.854
H -0.568 3.308 3.228
N 1.419 1.296 3.073
C 0.441 0.585 2.252
S -1.330 2.122 0.844
H -1.731 0.623 2.644
C 0.959 4.015 0.013
C 0.639 1.800 4.203
F 2.164 -0.395 -3.485
C -1.827 -1.780 -1.945
C 0.275 1.794 0.139
H -0.280 -2.974 -1.130
H 0.462 0.974 4.895
N 0.702 5.076 -0.380
H 0.531 -1.599 0.690
O 1.271 2.844 0.459
F 3.834 -0.823 -2.193
H -3.775 -2.684 -2.455
H 1.773 2.087 2.548
H 1.145 -2.957 -3.193
O 1.860 -1.261 -1.451
H -1.510 2.290 4.318
H -0.505 -3.482 -3.542
H 0.012 -1.850 -3.967
C -2.879 -2.813 -1.864
H -0.915 -0.700 0.296
C 0.106 -2.639 -3.220
C 0.804 0.515 0.770
H 1.187 2.574 4.735
C -0.924 1.322 2.434
H -2.036 -0.937 -2.597
C 0.164 -0.725 0.149
H 1.888 0.480 0.650
C -0.686 2.293 3.605
H 0.345 -0.425 2.655
H 0.201 1.776 -0.945
H 0.215 -0.096 -1.937
F 2.527 0.842 -1.776
H -3.360 -1.178 -0.727

CC(=O)O[C@H]1C=C1C(C)=O, C7H8O3:

Rotational constants (GHz): 2.495, 0.846, 0.692

18
CC(=O)O[C@H]1C=C1C(C)=O
H 2.123 0.191 0.565
H 1.766 -1.450 0.081
O -0.653 -1.359 1.117
O -1.390 0.509 0.104
H -2.800 0.510 2.320
C 0.404 0.222 -1.637
H -0.893 1.666 -2.864
C 2.329 -0.560 -0.200
C -1.728 0.354 2.424
O 2.577 0.127 -2.482
H -1.471 -0.988 -1.342
H -1.524 -0.288 3.273
C 1.854 -0.056 -1.528
H 3.394 -0.764 -0.243
H -1.266 1.329 2.566
C -0.961 -0.056 -1.141
C -1.193 -0.283 1.177
C -0.567 0.897 -2.189

COP(=O)(/C=C/Cl)OC, C4H8ClO3P:

Rotational constants (GHz): 2.009, 0.624, 0.543

17
COP(=O)(/C=C/Cl)OC
H 1.322 0.907 -1.801
C 0.829 0.848 2.477
H 0.708 -0.141 2.912
O -1.073 0.773 0.056
H -2.518 -0.717 0.046
H -0.081 1.429 2.606
H -3.049 0.934 -0.372
Cl 2.020 -1.237 -3.595
O -0.072 -1.513 0.618
C 1.036 -0.053 -1.394
O 1.143 0.735 1.080
H 0.988 -2.154 -1.658
P 0.212 -0.150 0.175
C 1.263 -1.187 -2.053
H 1.666 1.360 2.937
C -2.266 0.194 -0.489
H -2.127 -0.027 -1.547

COP(=O)(/C=C\Cl)OC, C4H8ClO3P:

Rotational constants (GHz): 1.584, 0.909, 0.808

17
COP(=O)(/C=C\Cl)OC
H 1.105 -2.381 -0.948
H -1.143 2.349 -0.663
Cl 2.230 1.797 0.687
O -1.841 -0.374 -0.748
C -0.284 1.784 -0.326
P -0.473 0.013 -0.414
H -1.791 -1.018 1.792
O 0.060 -0.598 0.947
H -0.355 -1.234 2.828
H 0.769 3.560 0.135
H -0.198 -2.148 -2.145
O 0.666 -0.406 -1.411
C 0.766 -1.787 -1.794
C -0.824 -0.610 2.075
C 0.764 2.481 0.113
H -0.946 0.400 2.464
H 1.496 -1.828 -2.594

C#C[C@H](CC=O)Cc1ccc(N)cc1, C12H13NO:

Rotational constants (GHz): 1.028, 0.472, 0.366

27
C#C[C@H](CC=O)Cc1ccc(N)cc1
H 1.658 0.286 2.819
C -1.001 0.916 -0.828
C 0.231 0.340 -2.828
C 1.105 -0.247 2.039
H 0.164 -2.243 -0.632
H -1.201 -1.787 1.224
H 1.036 -1.651 -2.854
H -0.710 2.240 -2.489
H -2.274 -0.393 1.243
C -0.710 1.338 2.427
C -0.024 -1.253 -1.030
H -1.172 3.541 2.703
H 0.945 -0.077 -4.681
O 0.897 -2.623 2.344
C -0.761 -0.343 -0.274
H 0.279 1.436 -4.535
C -0.954 2.511 2.572
H -1.577 1.640 -0.269
C 0.467 -0.924 -2.287
N 0.778 0.701 -4.063
C 1.583 -1.669 2.062
C -0.513 1.256 -2.082
C -0.400 -0.082 2.247
H -0.674 -0.603 3.166
H 2.650 -1.806 1.810
C -1.239 -0.706 1.104
H 1.418 0.202 1.093